**Electron affinities of radicals (computed, gas phase, 298.15 K, machine-learned potential, ±2 kJ/mol)**

radical: anion; electron affinity (kJ/mol)
CN(C)COC(=O)[C](O)CN: CN(C)COC(=O)[C-](O)CN; 139
CN(C)COC(=O)[C](O)CO: CN(C)COC(=O)[C-](O)CO; 150
CN(C)COC(=O)[C](O)S: CN(C)COC(=O)[C-](O)S; 151
CN(C)COC(=O)[C](O)Cl: CN(C)COC(=O)[C-](O)Cl; 155
CN(C)COC(=O)[C](O)c1ccccc1: CN(C)COC(=O)[C-](O)c1ccccc1; 163
CN(C)COC(=O)C(O)C[O]: CN(C)COC(=O)C(O)C[O-]; 248
CN(C)COC(=O)C([O])CN: CN(C)COC(=O)C([O-])CN; 255
CN(C)COC(=O)C(O)[S]: CN(C)COC(=O)C(O)[S-]; 272
CN(C)COC(=O)C([O])c1ccccc1: CN(C)COC(=O)C([O-])c1ccccc1; 272
CN(C)COC(=O)C([O])CO: CN(C)COC(=O)C([O-])CO; 276